# Computed tautomeric equilibria (gas phase, 298.15 K, ±0.4 kcal/mol)

{"tautomer_a": "CC=C=CC(=N)O", "tautomer_b": "CC=C=CC(N)=O", "delta_h_a_to_b_kcal_per_mol": -12.1, "delta_g_a_to_b_kcal_per_mol": -12.6, "b_at_equilibrium": ">99"}
{"tautomer_a": "c1cc(C2CC2)n[nH]1", "tautomer_b": "c1cc(C2CC2)[nH]n1", "delta_h_a_to_b_kcal_per_mol": 1.0, "delta_g_a_to_b_kcal_per_mol": 0.9, "b_at_equilibrium": 18}
{"tautomer_a": "CSCOC(O)C(O)=S", "tautomer_b": "CSCOC(=O)C(O)S", "delta_h_a_to_b_kcal_per_mol": -9.7, "delta_g_a_to_b_kcal_per_mol": -10.4, "b_at_equilibrium": ">99"}
{"tautomer_a": "CSCOC(O)=C(O)S", "tautomer_b": "CSCOC(=O)C(O)S", "delta_h_a_to_b_kcal_per_mol": -24.7, "delta_g_a_to_b_kcal_per_mol": -24.2, "b_at_equilibrium": ">99"}
{"tautomer_a": "CSCOC(O)C(=O)S", "tautomer_b": "CSCOC(=O)C(O)S", "delta_h_a_to_b_kcal_per_mol": -5.6, "delta_g_a_to_b_kcal_per_mol": -5.9, "b_at_equilibrium": ">99"}
{"tautomer_a": "CCCC(O)=CN(C)C", "tautomer_b": "CCCC(=O)CN(C)C", "delta_h_a_to_b_kcal_per_mol": -5.5, "delta_g_a_to_b_kcal_per_mol": -5.4, "b_at_equilibrium": ">99"}
{"tautomer_a": "CCC=C(O)CN(C)C", "tautomer_b": "CCCC(=O)CN(C)C", "delta_h_a_to_b_kcal_per_mol": -6.9, "delta_g_a_to_b_kcal_per_mol": -7.0, "b_at_equilibrium": ">99"}